# Conformers (calculated, isolated molecules, atoms numbered as in the SMILES, hydrogens last, ±0.4 kJ/mol)

## C[S@@](=O)[C@H]1CC[C@H](CC(=O)O)C1

conformer: shape, ΔE (kJ/mol)
- 1: C1-S2-C4-C5 72°; C6-C7-C8-C9 68°; C7-C8-C9-O10 7°; C8-C9-O11-H24 -179°, 0.0
- 2: C1-S2-C4-C5 -180°; C6-C7-C8-C9 -65°; C7-C8-C9-O10 -3°; C8-C9-O11-H24 179°, 0.8
- 3: C1-S2-C4-C5 172°; C6-C7-C8-C9 67°; C7-C8-C9-O10 8°; C8-C9-O11-H24 -178°, 1.4
- 4: C1-S2-C4-C5 178°; C6-C7-C8-C9 177°; C7-C8-C9-O10 -3°; C8-C9-O11-H24 180°, 2.6

## C[S@@](=O)[C@@H]1CC[C@@H](CF)C1

- 1: C1-S2-C4-C5 -63°; C6-C7-C8-F9 59°, 0.0
- 2: C1-S2-C4-C5 -65°; C6-C7-C8-F9 178°, 2.6
- 3: C1-S2-C4-C5 -66°; C6-C7-C8-F9 58°, 4.0
- 4: C1-S2-C4-C5 -173°; C6-C7-C8-F9 178°, 5.6
- 5: C1-S2-C4-C5 -168°; C6-C7-C8-F9 -63°, 7.3

## C[S@@](=O)[C@@H]1CC[C@H](CF)C1

- 1: C1-S2-C4-C5 -70°; C6-C7-C8-F9 -179°, 0.0
- 2: C1-S2-C4-C5 -68°; C6-C7-C8-F9 64°, 0.7
- 3: C1-S2-C4-C5 -174°; C6-C7-C8-F9 -59°, 1.6
- 4: C1-S2-C4-C5 -173°; C6-C7-C8-F9 63°, 1.7
- 5: C1-S2-C4-C5 57°; C6-C7-C8-F9 -59°, 6.0